**Bond dissociation enthalpies, computed (gas phase, 298.15 K, some bonds left out, from a machine-learned potential, ±2 kJ/mol)**

**CC(=O)NCNC(=O)OCC=O**

bond  radicals formed                                bond dissociation enthalpy (kJ/mol)
N-H   CC(=O)[N]CNC(=O)OCC=O + hydrogen atom, [H]     462.5
N-H   CC(=O)NC[N]C(=O)OCC=O + hydrogen atom, [H]     461.3
C-N   CC(=O)NC[NH] + O=[C]OCC=O                      444.6
C-O   CC(=O)NCN[C]=O + [O]CC=O                       420.4
C-N   acetyl radical, C[C]=O + [NH]CNC(=O)OCC=O      415.9
C-H   [CH2]C(=O)NCNC(=O)OCC=O + hydrogen atom, [H]   412.2
C-N   [CH2]NC(C)=O + [NH]C(=O)OCC=O                  396.2
C-N   CC([NH])=O + [CH2]NC(=O)OCC=O                  394.2
C-H   CC(=O)N[CH]NC(=O)OCC=O + hydrogen atom, [H]    393.4
C-H   CC(=O)NCNC(=O)O[CH]C=O + hydrogen atom, [H]    385.1
C-C   methyl radical, [CH3] + O=[C]NCNC(=O)OCC=O     376.8
C-H   CC(=O)NCNC(=O)OC[C]=O + hydrogen atom, [H]     372.3
C-C   [CH2]OC(=O)NCNC(C)=O + formyl radical, [CH]=O  339.4
C-O   CC(=O)NCNC([O])=O + [CH2]C=O                   339.2

**CC(=O)NCNC(=O)OCCN**

bond  radicals formed                               bond dissociation enthalpy (kJ/mol)
N-H   CC(=O)NC[N]C(=O)OCCN + hydrogen atom, [H]     464.7
N-H   CC(=O)[N]CNC(=O)OCCN + hydrogen atom, [H]     461.2
C-N   CC(=O)NC[NH] + NCCO[C]=O                      434.9
N-H   CC(=O)NCNC(=O)OCC[NH] + hydrogen atom, [H]    422.3
C-O   CC(=O)NCN[C]=O + NCC[O]                       419.4
C-H   CC(=O)NCNC(=O)O[CH]CN + hydrogen atom, [H]    415.7
C-N   acetyl radical, C[C]=O + [NH]CNC(=O)OCCN      415.7
C-H   [CH2]C(=O)NCNC(=O)OCCN + hydrogen atom, [H]   409.5
C-H   CC(=O)N[CH]NC(=O)OCCN + hydrogen atom, [H]    395.0
C-N   [CH2]NC(C)=O + [NH]C(=O)OCCN                  394.0
C-N   CC([NH])=O + [CH2]NC(=O)OCCN                  393.5
C-H   CC(=O)NCNC(=O)OC[CH]N + hydrogen atom, [H]    383.2
C-O   CC(=O)NCNC([O])=O + [CH2]CN                   381.7
C-C   methyl radical, [CH3] + NCCOC(=O)NCN[C]=O     374.7
C-N   [CH2]COC(=O)NCNC(C)=O + amino radical, [NH2]  364.7
C-C   [CH2]OC(=O)NCNC(C)=O + [CH2]N                 347.0

**CC(=O)NCNC(=O)OCN(C)C**

bond  radicals formed                                 bond dissociation enthalpy (kJ/mol)
N-H   CC(=O)NC[N]C(=O)OCN(C)C + hydrogen atom, [H]    463.4
N-H   CC(=O)[N]CNC(=O)OCN(C)C + hydrogen atom, [H]    461.1
C-N   CC(=O)NC[NH] + CN(C)CO[C]=O                     426.5
C-O   CC(=O)NCN[C]=O + CN(C)C[O]                      417.8
C-N   acetyl radical, C[C]=O + CN(C)COC(=O)NC[NH]     414.3
C-H   [CH2]C(=O)NCNC(=O)OCN(C)C + hydrogen atom, [H]  411.3
C-H   CC(=O)N[CH]NC(=O)OCN(C)C + hydrogen atom, [H]   408.0
C-H   CC(=O)NCNC(=O)O[CH]N(C)C + hydrogen atom, [H]   402.2
C-H   [CH2]N(C)COC(=O)NCNC(C)=O + hydrogen atom, [H]  393.2
C-N   CC([NH])=O + [CH2]NC(=O)OCN(C)C                 393.1
C-N   [CH2]NC(C)=O + CN(C)COC([NH])=O                 390.2
C-C   methyl radical, [CH3] + CN(C)COC(=O)NCN[C]=O    373.7
C-O   CC(=O)NCNC([O])=O + [CH2]N(C)C                  360.2
C-N   [CH2]OC(=O)NCNC(C)=O + C[N]C                    349.1
C-N   C[N]COC(=O)NCNC(C)=O + methyl radical, [CH3]    344.0

**CC(=O)NCOC(=O)NCBr**

bond  radicals formed                              bond dissociation enthalpy (kJ/mol)
N-H   CC(=O)[N]COC(=O)NCBr + hydrogen atom, [H]    474.6
N-H   CC(=O)NCOC(=O)[N]CBr + hydrogen atom, [H]    460.9
C-N   CC(=O)NCO[C]=O + [NH]CBr                     432.0
C-O   CC(=O)NC[O] + O=[C]NCBr                      430.8
C-N   CC([NH])=O + [CH2]OC(=O)NCBr                 418.7
C-N   acetyl radical, C[C]=O + [NH]COC(=O)NCBr     414.5
C-H   [CH2]C(=O)NCOC(=O)NCBr + hydrogen atom, [H]  411.8
C-N   CC(=O)NCOC([NH])=O + [CH2]Br                 408.5
C-H   CC(=O)NCOC(=O)N[CH]Br + hydrogen atom, [H]   405.4
C-C   methyl radical, [CH3] + O=[C]NCOC(=O)NCBr    375.0
C-O   [CH2]NC(C)=O + [O]C(=O)NCBr                  373.0
C-Br  [CH2]NC(=O)OCNC(C)=O + bromine atom, [Br]    272.8

**CC(=O)NCOC(=O)NCC(F)(F)F**

bond  radicals formed                                    bond dissociation enthalpy (kJ/mol)
C-F   CC(=O)NCOC(=O)NC[C](F)F + fluorine atom, [F]       535.5
N-H   CC(=O)NCOC(=O)[N]CC(F)(F)F + hydrogen atom, [H]    464.3
N-H   CC(=O)[N]COC(=O)NCC(F)(F)F + hydrogen atom, [H]    464.2
C-N   CC(=O)NCO[C]=O + [NH]CC(F)(F)F                     433.9
C-O   CC(=O)NC[O] + O=[C]NCC(F)(F)F                      428.0
C-N   CC([NH])=O + [CH2]OC(=O)NCC(F)(F)F                 418.5
C-N   acetyl radical, C[C]=O + [NH]COC(=O)NCC(F)(F)F     414.4
C-H   CC(=O)N[CH]OC(=O)NCC(F)(F)F + hydrogen atom, [H]   413.4
C-H   [CH2]C(=O)NCOC(=O)NCC(F)(F)F + hydrogen atom, [H]  412.0
C-N   CC(=O)NCOC([NH])=O + [CH2]C(F)(F)F                 411.3
C-H   CC(=O)NCOC(=O)N[CH]C(F)(F)F + hydrogen atom, [H]   399.6
C-C   [CH2]NC(=O)OCNC(C)=O + F[C](F)F                    389.5
C-C   methyl radical, [CH3] + O=[C]NCOC(=O)NCC(F)(F)F    374.4
C-O   [CH2]NC(C)=O + [O]C(=O)NCC(F)(F)F                  371.7

**CC(=O)NCOC(=O)NCC1CC1**

bond  radicals formed                                 bond dissociation enthalpy (kJ/mol)
N-H   CC(=O)[N]COC(=O)NCC1CC1 + hydrogen atom, [H]    464.1
N-H   CC(=O)NCOC(=O)[N]CC1CC1 + hydrogen atom, [H]    457.5
C-H   CC(=O)NCOC(=O)NCC1[CH]C1 + hydrogen atom, [H]   455.9
C-H   CC(=O)NCOC(=O)NC[C]1CC1 + hydrogen atom, [H]    447.1
C-N   CC(=O)NCO[C]=O + [NH]CC1CC1                     432.5
C-O   CC(=O)NC[O] + O=[C]NCC1CC1                      422.9
C-N   CC([NH])=O + [CH2]OC(=O)NCC1CC1                 416.8
C-N   acetyl radical, C[C]=O + [NH]COC(=O)NCC1CC1     415.6
C-H   CC(=O)N[CH]OC(=O)NCC1CC1 + hydrogen atom, [H]   411.8
C-H   [CH2]C(=O)NCOC(=O)NCC1CC1 + hydrogen atom, [H]  411.5
C-N   CC(=O)NCOC([NH])=O + [CH2]C1CC1                 398.0
C-C   [CH2]NC(=O)OCNC(C)=O + [CH]1CC1                 389.8
C-H   CC(=O)NCOC(=O)N[CH]C1CC1 + hydrogen atom, [H]   389.7
C-C   methyl radical, [CH3] + O=[C]NCOC(=O)NCC1CC1    372.1
C-O   [CH2]NC(C)=O + [O]C(=O)NCC1CC1                  365.0